Calculated reaction enthalpies from bond strengths (isolated molecules, 298.15 K, bond dissociation enthalpies in kcal/mol, ±0.5 kcal/mol):

CC(C)(C)C1CCCC1Br + Br (hydrogen bromide) → CC(C)(C)Br + BrC1CCCC1 (bromocyclopentane); broken C-C in CC(C)(C)C1CCCC1Br 79.0, Br-H in Br (hydrogen bromide) 87.2; formed C-Br in CC(C)(C)Br 71.1, C-H in BrC1CCCC1 (bromocyclopentane) 93.7; ΔH 166.2 - 164.8 = 1.4 kcal/mol

CC(C)(C)C1CCCC1Cl + O (water) → CC(C)(C)O (tert-butanol) + ClC1CCCC1 (chlorocyclopentane); broken C-C in CC(C)(C)C1CCCC1Cl 80.9, O-H in O (water) 118.6; formed C-O in CC(C)(C)O (tert-butanol) 96.1, C-H in ClC1CCCC1 (chlorocyclopentane) 95.7; ΔH 199.5 - 191.8 = 7.7 kcal/mol